Reaction thermochemistry, calculated (isolated molecules, 298.15 K, machine-learned potential, ±0.6 kcal/mol):

reaction: reaction enthalpy (kcal/mol)
CSC=C=CCN + ClCl = NCC=C=CSCCl + Cl: -27.5